**Conformers (calculated, isolated molecules, atoms numbered as in the SMILES, hydrogens last, ±0.4 kJ/mol)**

C[C@H]1CNC[C@H](N(C)C)C1

conformer: shape | energy above the lowest (kJ/mol)
1: C5-C6-N7-C8 -179°; C1 on C2 axial; N7 on C6 equatorial | 0.0
2: C5-C6-N7-C8 58° | 18.2
3: C5-C6-N7-C8 -179° | 18.4
4: C5-C6-N7-C8 -78° | 18.5
5: C5-C6-N7-C8 -60° | 21.9

C[C@H]1CNC[C@@H](N(C)C)C1

1: C5-C6-N7-C8 -59°; C1 on C2 equatorial; N7 on C6 equatorial | 0.0
2: C5-C6-N7-C8 73°; C1 on C2 equatorial; N7 on C6 equatorial | 1.1
3: C5-C6-N7-C8 -72°; C1 on C2 equatorial; N7 on C6 equatorial | 4.2
4: C5-C6-N7-C8 169° | 20.5
5: C5-C6-N7-C8 59° | 24.4

C#Cc1nncc2c1[C@H](/N=C/c1ccc3cnncc3c1)CCC2

1: C8-C9-N10-C11 120°; N10-C11-C12-C13 3° | 0.0
2: C8-C9-N10-C11 121°; N10-C11-C12-C13 -172° | 3.7
3: C8-C9-N10-C11 3°; N10-C11-C12-C13 -177° | 6.3
4: C8-C9-N10-C11 129°; N10-C11-C12-C13 4° | 7.5

Oc1cccc2c1CCSCC2

conformer: shape; energy above the lowest (kJ/mol)
1: H13-O1-C2-C3 -1°; 0.0
2: H13-O1-C2-C3 -178°; 5.9
3: H13-O1-C2-C3 -1°; 12.1
4: H13-O1-C2-C3 1°; 15.2